Bonds broken and formed (calculated, gas phase, 298.15 K, bond dissociation enthalpies in kJ/mol, ±2 kJ/mol)

CN(C)C(=O)CCC(N)=O + Br (hydrogen bromide) -> NC(=O)CBr + CC(=O)N(C)C: ΔH 35.5 kJ/mol
  broken: C-C in CN(C)C(=O)CCC(N)=O 362.4, Br-H in Br (hydrogen bromide) 364.7
  formed: C-Br in NC(=O)CBr 277.2, C-H in CC(=O)N(C)C 414.4

CC(=O)NC1COC(F)C1 + Cl (hydrogen chloride) -> CCl (chloromethane) + O=CNC1COC(F)C1: ΔH 57.8 kJ/mol
  broken: C-C in CC(=O)NC1COC(F)C1 372.5, Cl-H in Cl (hydrogen chloride) 431.1
  formed: C-Cl in CCl (chloromethane) 349.7, C-H in O=CNC1COC(F)C1 396.1

C#Cc1ccccc1C=O + O (water) -> O=CO (formic acid) + C#Cc1ccccc1 (ethynylbenzene): ΔH -21.9 kJ/mol
  broken: C-C in C#Cc1ccccc1C=O 415.2, O-H in O (water) 496.4
  formed: C-O in O=CO (formic acid) 456.8, C-H in C#Cc1ccccc1 (ethynylbenzene) 476.7

O=C1CCO1 + C (methane) -> CC1COC1=O + [H][H] (hydrogen): ΔH 45.0 kJ/mol
  broken: C-H in O=C1CCO1 420.0, C-H in C (methane) 438.0
  formed: C-C in CC1COC1=O 377.6, H-H in [H][H] (hydrogen) 435.4

O=C(O)CC1CCC(C(F)F)C1=O + Cl (hydrogen chloride) -> O=C(O)CC1CCC(C(F)(F)Cl)C1=O + [H][H] (hydrogen): ΔH 66.2 kJ/mol
  broken: C-H in O=C(O)CC1CCC(C(F)F)C1=O 430.3, Cl-H in Cl (hydrogen chloride) 431.1
  formed: C-Cl in O=C(O)CC1CCC(C(F)(F)Cl)C1=O 359.8, H-H in [H][H] (hydrogen) 435.4